**Conformers, computed (gas phase, atoms numbered as in the SMILES, hydrogens last, ±0.004 eV)**

OC(O)(CCl)Cc1ccccc1

conformer	shape	ΔE (eV)
1	H13-O1-C2-O3 -62°; O1-C2-O3-H14 -62°; O1-C2-C4-Cl5 -53°; O1-C2-C6-C7 69°; C2-C6-C7-C8 96°	0.000
2	H13-O1-C2-O3 77°; O1-C2-O3-H14 -68°; O1-C2-C4-Cl5 62°; O1-C2-C6-C7 69°; C2-C6-C7-C8 106°	0.033
3	H13-O1-C2-O3 -78°; O1-C2-O3-H14 -38°; O1-C2-C4-Cl5 -64°; O1-C2-C6-C7 -50°; C2-C6-C7-C8 95°	0.041
4	H13-O1-C2-O3 50°; O1-C2-O3-H14 69°; O1-C2-C4-Cl5 -178°; O1-C2-C6-C7 63°; C2-C6-C7-C8 100°	0.084
5	H13-O1-C2-O3 70°; O1-C2-O3-H14 -71°; O1-C2-C4-Cl5 62°; O1-C2-C6-C7 -61°; C2-C6-C7-C8 -90°	0.098

OC(O)(CF)CC1CC1

conformer	shape	ΔE (eV)
1	H10-O1-C2-O3 65°; O1-C2-O3-H11 64°; O1-C2-C4-F5 -70°; O1-C2-C6-C7 59°; C2-C6-C7-C8 -157°	0.000
2	H10-O1-C2-O3 48°; O1-C2-O3-H11 68°; O1-C2-C4-F5 -71°; O1-C2-C6-C7 -61°; C2-C6-C7-C8 -93°	0.025
3	H10-O1-C2-O3 -51°; O1-C2-O3-H11 -68°; O1-C2-C4-F5 70°; O1-C2-C6-C7 179°; C2-C6-C7-C8 -163°	0.030
4	H10-O1-C2-O3 -53°; O1-C2-O3-H11 -65°; O1-C2-C4-F5 71°; O1-C2-C6-C7 -46°; C2-C6-C7-C8 -147°	0.048
5	H10-O1-C2-O3 -52°; O1-C2-O3-H11 -66°; O1-C2-C4-F5 68°; O1-C2-C6-C7 172°; C2-C6-C7-C8 78°	0.080

OC(O)(CF)CCCl

conformer	shape	ΔE (eV)
1	H9-O1-C2-O3 -67°; O1-C2-O3-H10 -61°; O1-C2-C4-F5 67°; O1-C2-C6-C7 -77°; C2-C6-C7-Cl8 68°	0.000
2	H9-O1-C2-O3 70°; O1-C2-O3-H10 39°; O1-C2-C4-F5 48°; O1-C2-C6-C7 -60°; C2-C6-C7-Cl8 -179°	0.047
3	H9-O1-C2-O3 70°; O1-C2-O3-H10 47°; O1-C2-C4-F5 51°; O1-C2-C6-C7 58°; C2-C6-C7-Cl8 85°	0.048
4	H9-O1-C2-O3 66°; O1-C2-O3-H10 52°; O1-C2-C4-F5 48°; O1-C2-C6-C7 51°; C2-C6-C7-Cl8 -178°	0.049
5	H9-O1-C2-O3 -45°; O1-C2-O3-H10 -70°; O1-C2-C4-F5 73°; O1-C2-C6-C7 57°; C2-C6-C7-Cl8 -176°	0.053